# Enthalpies of homolysis of CC(=O)C(C)(C)Cc1ccccc1 (calculated, isolated molecules, 298.15 K, machine-learned potential, ±0.02 eV)

| bond | radicals formed | enthalpy of homolysis (eV) |
| --- | --- | --- |
| C-C | C[C](C)C(C)=O + [CH2]c1ccccc1 | 2.857 |
| C-C | C[C](Cc1ccccc1)C(C)=O + [CH3] | 3.371 |
| C-C | C[C]=O + C[C](C)Cc1ccccc1 | 3.466 |
| C-C | [CH3] + CC(C)([C]=O)Cc1ccccc1 | 3.612 |
| C-H | CC(=O)C(C)(C)[CH]c1ccccc1 + [H] | 3.844 |
| C-H | [CH2]C(=O)C(C)(C)Cc1ccccc1 + [H] | 4.161 |
| C-H | [CH2]C(C)(Cc1ccccc1)C(C)=O + [H] | 4.412 |
| C-C | [CH2]C(C)(C)C(C)=O + [c]1ccccc1 | 4.478 |
| C-H | CC(=O)C(C)(C)Cc1[c]cccc1 + [H] | 4.873 |
| C-H | CC(=O)C(C)(C)Cc1c[c]ccc1 + [H] | 4.880 |
| C-H | CC(=O)C(C)(C)Cc1cc[c]cc1 + [H] | 4.895 |